**Computed geometry (gas phase, Å, at the energy minimum)**

**COC(COC(C)=O)(OC)C(C)(C)C, C10H20O4**

Rotational constants (GHz): 1.014, 0.517, 0.470

34
C10H20O4
C 0.6207 -0.9856 -2.3141
O -0.0754 0.1154 -1.7503
C -0.1641 0.1320 -0.3465
C -0.7813 -1.1711 0.2006
O 0.1805 -2.2192 0.2976
C 0.7279 -2.4044 1.5194
C 1.8585 -3.3842 1.4375
O 0.3496 -1.8577 2.5205
O 1.1125 0.1764 0.2484
C 2.0273 1.1585 -0.2019
C -1.0782 1.3414 0.0102
C -0.9116 1.6930 1.4884
C -0.7606 2.5761 -0.8404
C -2.5436 0.9804 -0.2666
H 1.5924 -1.1256 -1.8408
H 0.7539 -0.7491 -3.3659
H 0.0519 -1.9113 -2.2208
H -1.5462 -1.5170 -0.4887
H -1.2128 -1.0031 1.1815
H 1.5636 -4.2546 0.8569
H 2.6924 -2.9072 0.9246
H 2.1620 -3.6741 2.4369
H 3.0202 0.7669 0.0063
H 1.9258 1.3399 -1.2711
H 1.9026 2.0982 0.3373
H -1.0897 0.8394 2.1413
H 0.0914 2.0597 1.6988
H -1.6227 2.4765 1.7522
H -1.4398 3.3776 -0.5466
H 0.2532 2.9383 -0.6968
H -0.9063 2.3726 -1.8984
H -2.9209 0.2151 0.4103
H -3.1596 1.8688 -0.1267
H -2.6735 0.6382 -1.2932

**O/N=C\[C@@H](Br)Sc1nnno1, C3H3BrN4O2S**

Rotational constants (GHz): 1.260, 0.416, 0.331

14
C3H3BrN4O2S
O 0.3090 -1.8262 -1.8550
N -0.5535 -2.0980 -0.8000
C -1.1326 -1.0427 -0.3775
C -0.9094 0.3287 -0.9144
Br -2.3045 0.7530 -2.2046
S -1.0598 1.6103 0.3565
C 0.4230 1.2819 1.1844
N 1.3490 0.4268 0.8538
N 2.2994 0.5938 1.8378
N 1.9873 1.4553 2.6749
O 0.6926 1.9703 2.2788
H 0.7014 -2.6844 -2.0311
H -1.8405 -1.1844 0.4275
H 0.0387 0.4155 -1.4310

**CP(C)C1([C@@H](CC(=O)O)c2ncn[nH]2)CC1, C10H16N3O2P**

Rotational constants (GHz): 0.624, 0.367, 0.284

32
C10H16N3O2P
C -0.0381 -2.6215 1.6887
P -0.1048 -2.3016 -0.1194
C -1.6861 -3.1454 -0.5048
C -0.5840 -0.5235 -0.0955
C 0.6625 0.3686 -0.0276
C 1.3882 0.3839 -1.3692
C 2.7540 0.9980 -1.2598
O 3.3138 1.2827 -0.2314
O 3.3157 1.1861 -2.4679
C 0.3570 1.7698 0.3898
N -0.2151 2.7052 -0.3502
C -0.2830 3.7662 0.4999
N 0.2077 3.5521 1.7051
N 0.6063 2.2632 1.6128
C -1.7535 -0.0413 -0.9147
C -1.8556 -0.0824 0.5830
H 0.7819 -2.0574 2.1327
H 0.1605 -3.6794 1.8576
H -0.9689 -2.3468 2.1865
H -1.5462 -4.2057 -0.2940
H -1.9201 -3.0476 -1.5629
H -2.5271 -2.7847 0.0884
H 1.3442 -0.0448 0.7215
H 0.8108 0.9390 -2.1076
H 1.5091 -0.6343 -1.7431
H 4.1880 1.5674 -2.3061
H -0.7012 4.7176 0.2229
H 1.0937 1.8286 2.3754
H -2.3185 -0.7664 -1.4809
H -1.6580 0.9349 -1.3684
H -2.4795 -0.8429 1.0306
H -1.8535 0.8622 1.1086

**FC(F)[C@@H]1C=C(CCl)C1, C6H7ClF2**

Rotational constants (GHz): 3.051, 0.586, 0.561

16
C6H7ClF2
F 1.9255 -2.2660 1.0009
C 0.7757 -1.5919 1.2739
F 0.6092 -1.6231 2.6244
C 0.8826 -0.1745 0.7986
C -0.4051 0.6192 0.8685
C -0.5015 0.7486 -0.4633
C -1.4784 1.4027 -1.3585
Cl -2.1992 0.1962 -2.4749
C 0.7720 -0.0180 -0.7510
H -0.0527 -2.1368 0.8195
H 1.7608 0.2849 1.2517
H -1.0090 0.9512 1.7003
H -1.0106 2.1527 -1.9908
H -2.2935 1.8508 -0.7989
H 1.5789 0.5561 -1.2030
H 0.6452 -0.9521 -1.2975

**CC(C)[C@@H]1CC[C@@H](C(=O)Nc2ccnnc2/C=N\c2ccn[nH]2)C1, C17H22N6O**

Rotational constants (GHz): 0.406, 0.138, 0.113

46
C17H22N6O
C 2.3046 -0.1838 -4.5741
C 1.2101 0.7679 -4.1033
C 0.1940 0.9894 -5.2177
C 0.5430 0.2477 -2.8341
C -0.5509 1.1451 -2.2546
C -0.7500 0.5856 -0.8518
C 0.6928 0.3039 -0.3679
C 0.6977 -0.8835 0.5644
O 0.7200 -2.0340 0.1809
N 0.6145 -0.5373 1.9006
C 0.4184 -1.3839 2.9787
C 0.4412 -2.7674 2.9141
C 0.2500 -3.4573 4.1063
N 0.0766 -2.8906 5.2982
N 0.0692 -1.5624 5.3616
C 0.1963 -0.8308 4.2582
C 0.1775 0.6329 4.5236
N -0.5724 1.5341 4.0094
C -1.6204 1.2303 3.1506
C -2.4342 0.1384 2.8858
C -3.3581 0.6149 1.9421
N -3.1480 1.8948 1.6327
N -2.0976 2.2433 2.3840
C 1.5143 0.0672 -1.6532
H 2.7787 0.1870 -5.4828
H 1.8811 -1.1657 -4.7950
H 3.0798 -0.3162 -3.8205
H 1.6711 1.7324 -3.8583
H 0.6853 1.3380 -6.1261
H -0.3189 0.0547 -5.4542
H -0.5596 1.7253 -4.9407
H 0.0920 -0.7258 -3.0610
H -0.1888 2.1773 -2.2030
H -1.4706 1.1420 -2.8370
H -1.3026 1.2426 -0.1822
H -1.2938 -0.3595 -0.9164
H 1.0696 1.1808 0.1629
H 0.5631 0.4484 2.0960
H 0.6047 -3.2805 1.9826
H 0.2526 -4.5382 4.1157
H 0.8943 0.9716 5.2651
H -2.3833 -0.8400 3.3269
H -4.1680 0.0829 1.4739
H -1.7599 3.1895 2.3835
H 1.9714 -0.9196 -1.6457
H 2.3137 0.8082 -1.7185

**CC(C)[C@@H]1CC[C@H](C(=O)Nc2ccnnc2/C=N/c2ccn[nH]2)C1, C17H22N6O**

Rotational constants (GHz): 0.295, 0.175, 0.120

46
C17H22N6O
C -2.2877 -2.1224 3.2660
C -1.5933 -2.0507 1.9107
C -1.6965 -3.3915 1.1934
C -0.1413 -1.6058 2.0656
C 0.0218 -0.2001 2.6869
C 1.2207 0.4639 1.9744
C 1.8542 -0.6584 1.1330
C 2.6951 -0.1807 -0.0299
O 3.8809 -0.4195 -0.1353
N 1.9811 0.5500 -0.9575
C 2.4403 1.1179 -2.1244
C 3.7483 1.0584 -2.5866
C 4.0223 1.6919 -3.7896
N 3.1270 2.3488 -4.5329
N 1.8817 2.4064 -4.0966
C 1.5271 1.8253 -2.9439
C 0.1078 2.0117 -2.6520
N -0.4608 1.5550 -1.5945
C -1.8173 1.7695 -1.4079
C -2.8492 2.3214 -2.1484
C -3.9762 2.1852 -1.3216
N -3.6825 1.5988 -0.1608
N -2.3691 1.3553 -0.2424
C 0.6487 -1.5242 0.7568
H -3.3313 -2.4135 3.1517
H -1.7996 -2.8661 3.8995
H -2.2617 -1.1668 3.7882
H -2.1090 -1.2981 1.3000
H -1.2948 -3.3437 0.1823
H -2.7353 -3.7133 1.1259
H -1.1439 -4.1582 1.7407
H 0.3627 -2.3330 2.7125
H -0.8882 0.3875 2.5400
H 0.1746 -0.2570 3.7628
H 1.9368 0.9026 2.6661
H 0.8757 1.2686 1.3222
H 2.5297 -1.2458 1.7551
H 0.9907 0.7052 -0.7926
H 4.5109 0.5416 -2.0303
H 5.0233 1.6791 -4.1971
H -0.4270 2.5775 -3.4142
H -2.7993 2.7490 -3.1331
H -4.9901 2.4863 -1.5197
H -1.8875 0.9142 0.5213
H 0.9393 -2.4968 0.3634
H 0.0408 -1.0256 -0.0073